**Geometry of COC(=O)[C@@H]1C[C@H](C(C)=O)C(=O)O1, C8H10O5 (calculated, gas phase, Å, at the energy minimum)**

Rotational constants (GHz): 1.214, 0.707, 0.579

23
COC(=O)[C@@H]1C[C@H](C(C)=O)C(=O)O1
H 2.3202 -2.4345 1.1016
H 0.8867 2.2827 -3.5104
O 1.9542 0.0432 0.7431
O -1.7907 -2.0066 1.7018
C -1.4463 -0.9489 1.2701
O -0.1937 -0.6271 -1.5108
H 0.6826 -2.6384 0.4369
H -1.1160 1.8552 1.7905
C 1.0971 -0.7012 1.1575
H -0.1691 -0.1329 2.7548
H 0.3517 1.7901 0.7899
H 0.8885 -2.5806 2.1747
H 1.6159 0.9073 -2.6307
C -0.5746 0.4921 -1.2899
C -1.4365 0.8734 -0.1000
C -0.2331 -0.1179 1.6662
H -2.1482 1.6443 -0.3774
O -2.1595 -0.2765 0.3275
O -0.2449 1.5703 -1.9996
H 0.2851 0.6202 -3.7692
C -0.5441 1.2530 1.0884
C 0.7025 1.3195 -3.0507
C 1.2724 -2.1866 1.2356